# Electron affinities of radicals, calculated (gas phase, 298.15 K, ±2 kJ/mol)

radical,anion,electron affinity (kJ/mol)
CC(C)C1C[C](S)C(=O)O1,CC(C)C1C[C-](S)C(=O)O1,174
CC(C)C1CC([S])C(=O)O1,CC(C)C1CC([S-])C(=O)O1,261
[CH2]C(=O)OC1CC(N(C)C)C(=O)O1,[CH2-]C(=O)OC1CC(N(C)C)C(=O)O1,223
CC(=O)OC1C[C](N(C)C)C(=O)O1,CC(=O)OC1C[C-](N(C)C)C(=O)O1,143
[O]C(O)(Cc1cccs1)c1ccncc1,[O-]C(O)(Cc1cccs1)c1ccncc1,315
CC(C)(C)c1ccccc1[S],CC(C)(C)c1ccccc1[S-],236
[NH]Cc1cccc2ccc(N)cc12,[NH-]Cc1cccc2ccc(N)cc12,102
[NH]c1ccc2cccc(CN)c2c1,[NH-]c1ccc2cccc(CN)c2c1,193
[CH2]C(=O)C1CC(C)OC1=O,[CH2-]C(=O)C1CC(C)OC1=O,223
CC(=O)[C]1CC(C)OC1=O,CC(=O)[C-]1CC(C)OC1=O,266